Calculated conformers of O=[N+]([O-])C[P@H]CO (isolated molecules, atoms numbered as in the SMILES, hydrogens last, machine-learned potential, ±0.4 kJ/mol):

| conformer | shape | ΔE (kJ/mol) |
| --- | --- | --- |
| 1 | O1-N2-C4-P5 -87°; N2-C4-P5-C6 45°; C4-P5-C6-O7 61°; P5-C6-O7-H13 -86°; hydrogen bond O7-H···O1 2.13 Å | 0.00 |
| 2 | O1-N2-C4-P5 92°; N2-C4-P5-C6 56°; C4-P5-C6-O7 -68°; P5-C6-O7-H13 74°; hydrogen bond O7-H···O3 1.99 Å | 2.22 |
| 3 | O1-N2-C4-P5 -130°; N2-C4-P5-C6 -90°; C4-P5-C6-O7 -46°; P5-C6-O7-H13 169° | 6.24 |
| 4 | O1-N2-C4-P5 -137°; N2-C4-P5-C6 56°; C4-P5-C6-O7 -44°; P5-C6-O7-H13 -52° | 7.96 |
| 5 | O1-N2-C4-P5 -94°; N2-C4-P5-C6 48°; C4-P5-C6-O7 179°; P5-C6-O7-H13 171° | 12.95 |